**Reaction energies (calculated, isolated molecules, 298.15 K, machine-learned potential, ±0.8 kcal/mol)**

{"reaction": "O=C1OCC(c2ccco2)C1[N+](=O)[O-] + ClCl = O=C1OCC(c2ccc(Cl)o2)C1[N+](=O)[O-] + Cl", "type": "chlorination of the aromatic ring", "heat_of_reaction_kcal_per_mol": -26.0}
{"reaction": "O=C1OCC(c2ccco2)C1[N+](=O)[O-] + 3 [H][H] = NC1C(=O)OCC1c1ccco1 + 2 O", "type": "reduction of the nitro group with hydrogen", "heat_of_reaction_kcal_per_mol": -110.5}